Distorted molecules: computed forces (nN, ±0.014) and positions (pm); atoms in the order of the SMILES, hydrogens last

**C=C(C)COC(=O)CC#CC**

Energy above the relaxed shape: 36 zJ

{"atoms": ["C", "C", "C", "C", "O", "C", "O", "C", "C", "C", "C", "H", "H", "H", "H", "H", "H", "H", "H", "H", "H", "H", "H"],
 "forces": [[0.017, -0.025, 0.016], [-0.007, 0.01, -0.002], [0.008, 0.032, -0.047], [-0.047, 0.011, 0.024], [0.006, -0.033, 0.005], [0.003, 0.016, -0.023], [0.005, -0.012, 0.031], [-0.068, 0.025, -0.014], [-0.008, 0.013, 0.027], [0.957, 0.152, -1.27], [-6.303, 4.525, 4.471], [-0.007, 0.009, -0.011], [0.001, 0.008, -0.002], [-0.012, -0.001, 0.001], [-0.003, 0.008, 0.029], [0.008, -0.031, 0.006], [0.014, -0.001, -0.011], [0.022, 0.005, 0.008], [-0.005, 0.035, -0.014], [0.005, -0.007, 0.023], [3.983, -2.819, -2.839], [0.073, -1.333, -0.734], [1.359, -0.588, 0.331]],
 "positions": [[-166.6, 205.1, 247.2], [-70.3, 149.9, 173.4], [1.3, 222.3, 63.6], [-25.6, 9.7, 199.9], [-41.2, -64.4, 77.3], [11.7, -187.3, 78.5], [65.6, -236.9, 173.9], [-7.7, -256.8, -54.6], [38.8, -177.5, -168.1], [78.6, -112.2, -261.2], [132.2, -36.9, -378.4], [-216.3, 149.1, 325.3], [-197.4, 307.5, 231.7], [108.4, 227.1, 84.4], [-10.5, 169.3, -31.0], [-36.4, 323.7, 52.3], [-84.6, -37.5, 278.3], [79.5, 6.0, 228.7], [44.9, -351.9, -49.1], [-114.3, -277.8, -65.6], [202.9, -86.3, -429.4], [168.6, 61.4, -339.4], [44.4, -10.0, -442.2]]}

**Brc1ccc(Br)o1**

Energy above the relaxed shape: 122 zJ

{"atoms": ["Br", "C", "C", "C", "C", "Br", "O", "H", "H"],
 "forces": [[-0.051, 0.018, -0.034], [-0.82, 0.212, -0.644], [-2.982, 0.891, -0.363], [16.139, -4.555, 10.683], [-2.168, 0.563, -4.126], [-0.01, 0.015, 0.34], [-1.096, 0.316, -0.524], [0.254, -0.075, -0.029], [-9.268, 2.616, -5.302]],
 "positions": [[291.1, -85.4, 14.7], [114.1, -33.3, 3.4], [32.7, -11.4, -102.5], [-104.6, 30.0, -53.1], [-76.9, 24.3, 87.5], [-192.0, 60.1, 227.5], [49.7, -12.3, 121.2], [59.2, -21.1, -206.2], [-184.1, 52.4, -99.1]]}

**CC(=O)N/C(C)=C/c1cccs1**

Energy above the relaxed shape: 272 zJ

{"atoms": ["C", "C", "O", "N", "C", "C", "C", "C", "C", "C", "C", "S", "H", "H", "H", "H", "H", "H", "H", "H", "H", "H", "H"],
 "forces": [[-7.298, 1.467, 3.788], [3.571, -1.647, -1.588], [-2.905, -1.026, 0.527], [0.152, 1.147, 0.321], [1.044, 3.369, 3.311], [-8.049, -7.471, -8.642], [-0.207, -4.456, -3.063], [-2.955, 3.594, 5.897], [1.695, -1.506, -2.374], [3.371, 5.114, -7.241], [-3.624, -9.946, 2.722], [1.085, 0.108, -0.971], [3.506, 0.628, 0.668], [0.499, -0.511, 0.403], [2.618, 0.177, -4.036], [-0.009, -0.009, -0.161], [0.293, 1.448, -1.139], [0.815, 2.217, 1.362], [6.784, 2.677, 6.661], [-0.057, -0.084, -0.354], [0.331, 0.926, -0.426], [-1.501, 0.275, 3.668], [0.843, 3.51, 0.666]],
 "positions": [[-92.2, 279.0, 292.5], [-102.9, 159.5, 208.2], [-190.6, 78.5, 210.8], [7.3, 141.8, 125.5], [37.3, 44.1, 26.0], [171.2, 77.9, -33.3], [-45.0, -56.6, 8.1], [-20.5, -164.0, -99.3], [18.0, -142.9, -224.3], [24.6, -267.3, -296.8], [-22.8, -365.6, -228.9], [-76.3, -324.0, -68.9], [1.3, 306.0, 326.2], [-138.0, 364.2, 238.6], [-161.3, 266.3, 392.0], [78.2, 212.0, 137.5], [151.8, 150.4, -108.5], [196.1, -17.7, -90.3], [236.3, 108.6, 30.0], [-130.8, -65.3, 73.0], [44.5, -48.0, -263.4], [65.6, -276.3, -406.1], [-39.8, -476.1, -259.5]]}